**Geometry, computed (gas phase, Å, at the energy minimum)**

18
C6H8N2O2
H 1.1683 0.1052 -2.1517
H -2.0257 1.7332 2.7558
H -1.4625 0.1771 -0.4411
C 0.0635 -1.6366 -1.8719
H 0.7094 1.5035 2.8762
C -0.7769 1.1032 1.3268
H 2.3858 0.2007 1.1665
O -1.1373 -1.5546 -1.7985
C 0.6059 0.0410 -0.0813
C 1.0428 -0.6224 -1.3422
N -2.0353 1.5567 1.7634
H 2.0092 -1.0964 -1.1930
O 0.6782 -2.6514 -2.5039
C 1.3354 0.3909 1.0250
N -0.6805 0.4910 0.1079
C 0.4598 1.0754 1.9209
H -0.0216 -3.2205 -2.8501
H -2.3185 2.4040 1.2911

Structure: Nc1ccc(CC(=O)O)[nH]1

13
C4H6N2O
C -1.1020 0.3464 -0.6893
H 0.2520 1.9353 -0.3917
H -2.7401 0.5238 -1.6133
H -1.8210 -1.7089 -0.5019
C -1.0691 -0.9658 -0.3020
N 2.0360 0.5183 0.9678
H 2.0919 0.3384 1.9587
H 2.8321 0.0863 0.5224
C 0.1622 -1.1411 0.4098
O -1.9996 1.0890 -1.3873
N 0.0232 0.9685 -0.2552
C 0.8142 0.0617 0.4245
H 0.5203 -2.0519 0.8575

Structure: Nc1ccc(O)[nH]1

26
C12H10ClNO2
H -2.2739 -1.8660 2.2457
C 0.5655 -2.6975 2.0195
C -1.6112 -1.3574 1.5667
C 0.7221 1.9616 -2.8736
O 2.4842 -2.8007 3.3983
C -1.2207 3.1510 -2.0737
N 0.1980 -0.8071 0.4113
H 3.4051 -2.5135 3.4551
H 1.5487 1.8870 -3.5642
H -2.2378 2.2694 -0.4151
H -1.8827 4.0016 -2.1401
O 2.6435 -1.5660 1.5424
C -1.4179 2.1712 -1.1127
C -0.5625 1.0681 -1.0176
C -0.7958 0.0435 -0.0065
C -1.9389 -0.2908 0.6907
H 0.1129 -3.0192 2.9532
Cl 0.1091 4.2636 -4.1471
H 1.1707 0.1271 -1.8854
H -2.9066 0.1629 0.5645
C -0.1469 3.0403 -2.9484
C 1.9870 -2.2685 2.2713
H 0.6395 -3.5825 1.3788
C -0.2793 -1.6458 1.3805
C 0.5065 0.9804 -1.9143
H 1.1817 -0.7125 0.2207

Structure: O=C(O)Cc1ccc(-c2ccc(Cl)cc2)[nH]1